Computed conformers (isolated molecules, atoms numbered as in the SMILES, hydrogens last, ±0.1 kcal/mol)

CC(=O)CC/C=C\Oc1ccccc1:

conformer	shape	ΔE (kcal/mol)
1	C1-C2-C4-C5 -165°; C2-C4-C5-C6 62°; C4-C5-C6-C7 8°; C6-C7-O8-C9 -142°; C7-O8-C9-C10 36°	0.00
2	C1-C2-C4-C5 55°; C2-C4-C5-C6 59°; C4-C5-C6-C7 -119°; C6-C7-O8-C9 148°; C7-O8-C9-C10 153°	0.18
3	C1-C2-C4-C5 -170°; C2-C4-C5-C6 64°; C4-C5-C6-C7 90°; C6-C7-O8-C9 149°; C7-O8-C9-C10 154°	0.21
4	C1-C2-C4-C5 53°; C2-C4-C5-C6 60°; C4-C5-C6-C7 -119°; C6-C7-O8-C9 -151°; C7-O8-C9-C10 28°	0.68
5	C1-C2-C4-C5 176°; C2-C4-C5-C6 179°; C4-C5-C6-C7 100°; C6-C7-O8-C9 146°; C7-O8-C9-C10 -25°	0.83

CC(=O)N/C=C/CC(C)(C)C:

conformer	shape	ΔE (kcal/mol)
1	C1-C2-N4-C5 -179°; C2-N4-C5-C6 -180°; C5-C6-C7-C8 114°; C6-C7-C8-C9 59°	0.00
2	C1-C2-N4-C5 -1°; C2-N4-C5-C6 -179°; C5-C6-C7-C8 114°; C6-C7-C8-C9 178°	1.30
3	C1-C2-N4-C5 -1°; C2-N4-C5-C6 -178°; C5-C6-C7-C8 -112°; C6-C7-C8-C9 -179°	1.32
4	C1-C2-N4-C5 176°; C2-N4-C5-C6 6°; C5-C6-C7-C8 115°; C6-C7-C8-C9 178°	1.75
5	C1-C2-N4-C5 178°; C2-N4-C5-C6 -179°; C5-C6-C7-C8 1°; C6-C7-C8-C9 -63°	3.75

CC(=O)N/C=C\CC(C)(C)C:

conformer	shape	ΔE (kcal/mol)
1	C1-C2-N4-C5 -178°; C2-N4-C5-C6 178°; C5-C6-C7-C8 99°; C6-C7-C8-C9 56°	0.00
2	C1-C2-N4-C5 175°; C2-N4-C5-C6 179°; C5-C6-C7-C8 98°; C6-C7-C8-C9 -65°	0.01
3	C1-C2-N4-C5 0°; C2-N4-C5-C6 -176°; C5-C6-C7-C8 -100°; C6-C7-C8-C9 -56°	1.25

CC(=O)N/C=C/CC(C)C:

conformer	shape	ΔE (kcal/mol)
1	C1-C2-N4-C5 -178°; C2-N4-C5-C6 180°; C5-C6-C7-C8 119°; C6-C7-C8-C9 172°	0.00
2	C1-C2-N4-C5 178°; C2-N4-C5-C6 -180°; C5-C6-C7-C8 112°; C6-C7-C8-C9 61°	0.37
3	C1-C2-N4-C5 179°; C2-N4-C5-C6 180°; C5-C6-C7-C8 -114°; C6-C7-C8-C9 -61°	0.61
4	C1-C2-N4-C5 0°; C2-N4-C5-C6 -179°; C5-C6-C7-C8 119°; C6-C7-C8-C9 172°	1.31
5	C1-C2-N4-C5 178°; C2-N4-C5-C6 -178°; C5-C6-C7-C8 -13°; C6-C7-C8-C9 -69°	1.38